Calculated enthalpies of isomers (gas phase, 298.15 K):

**C19H16F2N2O (±0.04 eV)**

| isomer | relative enthalpy (eV) |
| --- | --- |
| C#C[C@]1(F)CNC[C@](F)(COC#Cc2cccc3ncccc23)C1 | 2.671 |
| C#Cc1c(C(F)F)cn([C@H](O)c2cccc3ccccc23)c1CN | 0.000 |

**C7H6F3NO (±0.01 eV)**

| isomer | relative enthalpy (eV) |
| --- | --- |
| N#C/C(=C\OC(F)(F)F)C1CC1 | 0.003 |
| N#C/C(=C/OC(F)(F)F)C1CC1 | 0.000 |

**C9H17NO2 (±0.01 eV)**

| isomer | relative enthalpy (eV) |
| --- | --- |
| NC[C@H]1CC[C@H](C=O)[C@H](CO)C1 | 0.055 |
| NC[C@H]1CC[C@@H](C=O)[C@H](CO)C1 | 0.043 |
| NC[C@H]1CC[C@@H](C=O)[C@@H](CO)C1 | 0.029 |
| NC[C@H]1CC[C@H](C=O)[C@@H](CO)C1 | 0.000 |

**C4H8O2S2 (±0.008 eV)**

| isomer | relative enthalpy (eV) |
| --- | --- |
| CS(=O)(=O)C/C=C/S | 0.030 |
| CS(=O)(=O)C/C=C\S | 0.000 |